Enthalpies of homolysis (calculated, gas phase, 298.15 K, from a machine-learned potential, ±1.8 kJ/mol)

CN(C)C=C=CS:

| bond | radicals formed | enthalpy of homolysis (kJ/mol) |
| --- | --- | --- |
| C-H | [CH2]N(C)C=C=CS + [H] | 384.2 |
| C-H | CN(C)[C]=C=CS + [H] | 372.2 |
| C-H | CN(C)C=C=[C]S + [H] | 351.0 |
| S-H | CN(C)C=C=C[S] + [H] | 340.2 |
| C-N | [CH3] + C[N]C=C=CS | 294.9 |
| C-N | C[N]C + [CH]=C=CS | 289.2 |
| C-S | [CH]=C=CN(C)C + [SH] | 253.5 |

C=C(C)C(O)C=CC=O:

| bond | radicals formed | enthalpy of homolysis (kJ/mol) |
| --- | --- | --- |
| C-H | [CH]=C(C)C(O)C=CC=O + [H] | 469.2 |
| C-H | C=C(C)C(O)C=[C]C=O + [H] | 464.8 |
| C-H | C=C(C)C(O)[C]=CC=O + [H] | 458.8 |
| O-H | C=C(C)C([O])C=CC=O + [H] | 450.1 |
| C-C | C=[C]C(O)C=CC=O + [CH3] | 427.5 |
| C-C | [CH]=CC(O)C(=C)C + [CH]=O | 411.4 |
| C-H | C=C(C)C(O)C=C[C]=O + [H] | 378.1 |
| C-H | [CH2]C(=C)C(O)C=CC=O + [H] | 372.8 |
| C-C | C=C(C)[CH]O + [CH]=CC=O | 357.1 |
| C-O | C=C(C)[CH]C=CC=O + [OH] | 304.7 |
| C-C | C=[C]C + O=CC=C[CH]O | 283.5 |
| C-H | C=C(C)[C](O)C=CC=O + [H] | 269.8 |

C#CCCC=N:

| bond | radicals formed | enthalpy of homolysis (kJ/mol) |
| --- | --- | --- |
| C-H | [C]#CCCC=N + [H] | 553.2 |
| C-C | [C]#C + [CH2]CC=N | 523.4 |
| C-H | C#CCC[C]=N + [H] | 396.7 |
| N-H | C#CCCC=[N] + [H] | 374.6 |
| C-C | C#CC[CH2] + [CH]=N | 374.5 |
| C-H | C#C[CH]CC=N + [H] | 372.9 |
| C-H | C#CC[CH]C=N + [H] | 370.7 |
| C-C | C#C[CH2] + [CH2]C=N | 284.0 |